# Reaction energies, calculated (isolated molecules, 298.15 K, ±3 kJ/mol)

| reaction | type | heat of reaction (kJ/mol) |
| --- | --- | --- |
| CCc1ncccc1SC + ClCl -> CCc1ncc(Cl)cc1SC + Cl | chlorination of the aromatic ring | -117.8 |
| CC=CP(=O)(O)O + C=CC=C -> CC1CC=CCC1P(=O)(O)O | Diels-Alder reaction with 1,3-butadiene | -159.3 |
| COCOC(=O)C(N)C(F)(F)F + C -> COCOC(=O)C(C)N + FC(F)F | exchange of groups with methane | 16.4 |